Distorted molecules: computed forces (kcal/mol/Å, ±0.2) and positions (Å); atoms in the order of the SMILES, hydrogens last

# C=C(C)/C=C\N(C)CC(=O)O

Energy above the relaxed shape: 12.0 kcal/mol

atom Fx Fy Fz x y z
C1 0.1 -0.3 0.3 -1.018 -1.566 -1.430
C2 -0.5 -0.5 -0.3 0.242 -1.704 -0.990
C3 0.1 0.6 1.1 0.792 -3.055 -0.626
C4 0.4 0.6 -0.1 1.196 -0.596 -0.902
C5 1.1 -1.1 -0.2 0.999 0.721 -0.691
N6 -0.7 -0.2 2.8 -0.180 1.396 -0.374
C7 -0.1 0.5 0.2 -0.052 2.844 -0.320
C8 -5.4 -2.9 6.1 -1.002 0.844 0.667
C9 7.2 -4.7 42.1 -0.361 0.887 2.040
O10 2.0 3.2 -11.6 0.723 1.329 2.306
O11 -106.7 -11.1 -208.2 -1.129 0.361 3.065
H12 -0.1 0.3 -0.2 -1.404 -0.605 -1.739
H13 0.2 0.1 -0.1 -1.671 -2.424 -1.517
H14 0.3 0.0 -0.2 1.662 -3.289 -1.241
H15 -0.1 0.0 -0.5 1.124 -3.069 0.414
H16 -0.3 -0.3 -0.1 0.049 -3.836 -0.766
H17 -0.3 0.2 -0.1 2.233 -0.873 -1.053
H18 -0.2 0.0 0.2 1.864 1.369 -0.776
H19 -0.1 0.1 0.0 -1.046 3.284 -0.277
H20 0.0 -0.1 0.0 0.524 3.180 0.547
H21 0.0 -0.1 -0.1 0.431 3.195 -1.228
H22 -0.4 -0.7 -0.1 -1.257 -0.195 0.459
H23 -0.2 -0.2 0.1 -1.943 1.394 0.724
H24 103.6 16.8 168.9 -0.723 0.413 3.809

# Nc1ccc(/C=C/C=C/c2cccs2)cc1

Energy above the relaxed shape: 228.3 kcal/mol

atom Fx Fy Fz x y z
N1 4.0 106.7 -173.6 -1.464 2.279 5.764
C2 -36.7 160.3 124.9 -1.051 1.581 4.469
C3 38.1 135.5 -38.1 -0.823 2.289 3.341
C4 13.0 -72.8 -22.6 -0.577 1.741 2.153
C5 48.9 173.2 -209.4 -0.640 0.197 2.140
C6 -158.5 -271.1 406.6 -0.359 -0.319 0.701
C7 110.2 -132.7 -333.9 0.106 0.169 -0.240
C8 -35.2 12.9 137.7 0.335 -0.881 -1.573
C9 29.7 6.6 -138.0 0.776 -0.300 -2.648
C10 -73.3 -65.8 170.6 1.080 -1.013 -4.062
C11 85.1 22.1 -32.5 1.193 -0.704 -5.314
C12 -125.9 -73.6 112.6 1.750 -1.743 -6.127
C13 63.3 25.7 23.0 1.067 -2.933 -5.658
S14 -8.6 6.1 -5.4 0.814 -2.754 -3.962
C15 -60.6 -96.2 144.2 -0.898 -0.411 3.204
C16 10.8 -236.5 -24.8 -1.220 0.356 4.419
H17 -29.9 -23.9 -7.0 -0.907 3.185 5.762
H18 48.3 -84.6 119.8 -1.158 1.946 6.551
H19 -14.4 -45.2 9.5 -0.649 3.439 3.363
H20 -18.1 -21.5 28.0 -0.210 2.346 1.270
H21 17.8 70.5 -45.6 -0.573 -1.585 0.997
H22 26.6 229.0 -29.8 0.120 1.081 -0.238
H23 25.6 63.8 -44.7 0.027 -1.982 -1.140
H24 -3.1 -17.5 24.3 0.903 0.789 -2.835
H25 8.4 69.5 -29.4 1.605 0.229 -5.369
H26 27.7 19.6 -145.8 1.801 -1.545 -7.062
H27 4.9 -3.4 -20.4 1.048 -3.971 -5.920
H28 9.2 37.4 -3.3 -1.045 -1.543 3.251
H29 -7.3 5.9 3.2 -1.397 -0.269 5.284

# C[Si](C)(C)c1nccc(C2CC2)n1

Energy above the relaxed shape: 8.6 kcal/mol

atom Fx Fy Fz x y z
C1 -30.4 1.0 4.4 -0.003 -2.457 0.991
Si2 -16.6 -29.1 -40.9 -0.711 -0.878 1.771
C3 3.1 16.2 33.0 0.111 -0.492 3.325
C4 20.8 -14.5 -3.7 -2.587 -1.019 1.965
C5 18.8 8.1 -33.7 -0.389 0.523 0.549
N6 5.6 -23.4 -9.2 -0.833 1.738 0.934
C7 7.1 19.1 -1.2 -0.616 2.745 0.083
C8 -8.5 -32.0 23.3 0.065 2.625 -1.117
C9 3.0 14.7 -22.1 0.491 1.319 -1.433
C10 11.0 -30.2 4.1 1.190 1.066 -2.707
C11 20.4 9.9 -29.0 2.260 -0.040 -2.677
C12 5.2 25.7 10.8 0.970 -0.309 -3.389
N13 -32.9 5.7 60.5 0.291 0.268 -0.663
H14 11.5 -3.5 -2.3 1.053 -2.340 0.833
H15 8.1 6.1 10.1 -0.500 -2.689 0.027
H16 7.3 5.8 -4.1 -0.218 -3.309 1.658
H17 7.5 2.9 -6.1 -0.134 -1.239 4.097
H18 8.6 -8.1 -4.1 -0.296 0.468 3.701
H19 -7.3 -1.8 5.1 1.197 -0.397 3.191
H20 -12.3 14.4 5.4 -2.914 -0.074 2.341
H21 0.4 2.2 2.4 -3.063 -1.234 1.007
H22 0.1 3.0 -1.5 -2.850 -1.810 2.673
H23 -1.3 1.2 -4.4 -0.961 3.708 0.441
H24 1.1 12.6 -7.8 0.259 3.439 -1.770
H25 0.8 -0.2 -2.4 1.368 1.924 -3.333
H26 -4.6 7.1 -6.5 2.446 -0.553 -1.733
H27 -30.0 -6.8 21.7 3.177 0.146 -3.320
H28 3.7 -3.6 -5.4 0.930 -0.257 -4.460
H29 -0.2 -2.6 3.6 0.237 -0.939 -2.918